Geometry and vibrations, calculated (isolated molecules, Å, at the energy minimum)

**CC(C)[C@H](N)CCc1ccccc1, C12H19N**

Harmonic vibrations (cm^-1): 29, 33, 51, 77, 155, 176, 223, 226, 251, 268, 296, 342, 356, 364, 412, 442, 476, 506, 577, 590, 629, 712, 758, 770, 787, 847, 862, 883, 921, 929, 950, 968, 983, 988, 1001, 1004, 1019, 1045, 1050, 1060, 1096, 1131, 1150, 1172, 1176, 1198, 1208, 1233, 1239, 1295, 1322, 1335, 1351, 1359, 1367, 1377, 1398, 1407, 1420, 1434, 1483, 1486, 1494, 1496, 1505, 1515, 1518, 1533, 1632, 1654, 1655, 3013, 3020, 3026, 3030, 3032, 3045, 3067, 3096, 3100, 3107, 3108, 3118, 3163, 3173, 3184, 3192, 3205, 3496, 3587
Zero-point energy: 756.1 kJ/mol
Entropy at 298.15 K (vibrations below 60 cm^-1 counted as 60): 482.5 J/(mol K)
Rotational constants (GHz): 1.454, 0.404, 0.389

32
CC(C)[C@H](N)CCc1ccccc1
H 0.4799 1.1110 -3.9551
H -3.2946 -2.9317 1.6703
H -3.4969 1.3036 2.2639
H 2.9155 -0.7982 -1.8615
H -0.3221 0.5936 -0.4178
H -1.0290 1.4291 2.1656
N 1.3398 1.7352 -0.0101
C 0.4046 1.3531 -2.8952
C 0.7609 0.5012 -0.5428
C 0.7374 -0.5947 1.7670
H 2.6000 -0.1226 -3.4560
H -4.6386 -0.8786 2.0072
H 1.1803 -1.4188 2.3297
H 0.9959 2.5417 -0.5133
H 0.8934 -1.6006 -0.1353
C -2.8042 -1.9741 1.7769
H 0.9315 2.2966 -2.7409
H 0.4777 -0.6849 -2.2786
C -2.9181 0.4033 2.1103
C -1.5293 0.4750 2.0593
C -1.4174 -1.8967 1.7278
H -0.8332 -2.7974 1.5831
C -0.7609 -0.6728 1.8679
C 2.4797 0.0501 -2.3867
C 1.0073 0.2437 -2.0418
H 2.3467 1.7268 -0.1192
H 1.0857 0.3358 2.2126
H 2.3246 -0.6912 0.3222
H -0.6486 1.5084 -2.6579
C 1.2314 -0.6651 0.3186
C -3.5600 -0.8213 1.9670
H 3.0604 0.9405 -2.1372

**CC(C)[C@H](N)Cc1ccc(C#N)cc1, C12H16N2**

Harmonic vibrations (cm^-1): 36, 44, 49, 72, 130, 150, 181, 231, 236, 268, 288, 328, 360, 387, 409, 410, 430, 460, 501, 528, 549, 571, 656, 716, 747, 820, 835, 856, 859, 879, 909, 930, 957, 977, 978, 991, 1005, 1041, 1095, 1120, 1141, 1167, 1195, 1199, 1217, 1220, 1238, 1272, 1298, 1320, 1335, 1346, 1359, 1386, 1406, 1416, 1425, 1444, 1485, 1493, 1508, 1512, 1528, 1547, 1611, 1660, 1665, 2280, 2929, 3026, 3029, 3035, 3052, 3100, 3105, 3109, 3120, 3125, 3178, 3187, 3208, 3209, 3505, 3590
Zero-point energy: 676.9 kJ/mol
Entropy at 298.15 K (vibrations below 60 cm^-1 counted as 60): 495.2 J/(mol K)
Rotational constants (GHz): 2.103, 0.273, 0.266

30
CC(C)[C@H](N)Cc1ccc(C#N)cc1
C 2.7698 -1.7848 -0.5423
H 2.7694 -3.3167 1.6520
C -1.0802 3.1335 -0.5268
H -1.1332 -0.3922 1.3667
H 1.2531 -2.8237 2.3829
C -3.0353 1.7319 -0.7659
C -0.8250 0.7422 -0.8298
C 0.6349 -0.8610 0.4533
C -0.2736 2.0140 -0.6514
H 2.5822 -1.6628 2.2272
H 2.4872 -1.6284 -1.5814
H 1.2324 -0.0147 0.8299
H 0.8935 -0.2405 -1.5919
H 0.9883 -2.8929 -0.0686
H -4.1098 1.6305 -0.8119
H -0.1737 -1.3271 2.2771
H -0.6469 4.1135 -0.3889
N -3.9901 5.0790 -0.3513
C -2.2133 0.6192 -0.8864
H -2.6540 -0.3590 -1.0223
C -2.4688 2.9929 -0.5829
H 3.3042 -0.8965 -0.1982
H 0.8022 2.1261 -0.6119
C -3.3113 4.1464 -0.4560
H 3.4685 -2.6203 -0.5156
C 2.0639 -2.4908 1.7375
C 1.5702 -2.0697 0.3563
H -0.4833 -1.3116 -1.3160
N -0.4920 -1.1751 1.3302
C 0.0706 -0.4616 -0.9136

**CC(C)[C@H](N)Cc1ccc(Cl)cc1, C11H16ClN**

Harmonic vibrations (cm^-1): 36, 46, 51, 74, 151, 181, 227, 234, 250, 294, 321, 352, 359, 390, 404, 417, 441, 464, 509, 548, 643, 676, 730, 816, 823, 843, 857, 873, 909, 929, 956, 966, 977, 983, 1005, 1036, 1094, 1116, 1120, 1139, 1167, 1195, 1196, 1217, 1235, 1272, 1298, 1312, 1335, 1338, 1359, 1386, 1405, 1416, 1424, 1438, 1484, 1494, 1508, 1511, 1527, 1531, 1620, 1646, 1664, 2927, 3025, 3028, 3034, 3049, 3098, 3104, 3106, 3119, 3125, 3173, 3183, 3210, 3211, 3504, 3589
Zero-point energy: 656.2 kJ/mol
Entropy at 298.15 K (vibrations below 60 cm^-1 counted as 60): 484.8 J/(mol K)
Rotational constants (GHz): 2.116, 0.259, 0.253

29
CC(C)[C@H](N)Cc1ccc(Cl)cc1
H -2.0863 1.8689 -2.3112
H -0.2689 -1.4413 -2.8473
H 0.2199 -1.5759 -0.7922
C -0.2355 0.5279 -0.7763
H 1.6303 -0.5185 -0.7123
H -0.9894 -0.3776 -4.0442
H 2.6199 -0.0600 1.4111
C 1.7525 -0.5827 3.2979
Cl 0.6186 -1.2411 5.6595
C -0.2773 0.6777 -2.2998
C -1.0685 1.9177 -2.7059
C 1.7479 -0.4597 1.9115
C -0.4882 -1.4802 3.2071
C 0.6152 -0.6678 -0.3390
H 2.6138 -0.2892 3.8793
H -1.2682 0.3466 -0.4359
C 0.6296 -1.0897 3.9337
H -1.3506 -1.8790 3.7203
H -0.6030 2.8358 -2.3521
C 0.6406 -0.8398 1.1552
C -0.4722 -1.3534 1.8244
C -0.8809 -0.5506 -2.9741
H -0.2696 2.5252 -0.3146
H 0.4280 1.6084 0.8245
H -1.3408 -1.6612 1.2560
H 0.7562 0.8026 -2.6366
H -1.8745 -0.7605 -2.5713
H -1.1384 1.9860 -3.7911
N 0.3400 1.7312 -0.1766

**CC(C)C[C@H](C)N, C6H15N**

Harmonic vibrations (cm^-1): 65, 118, 174, 233, 237, 256, 289, 306, 351, 400, 432, 481, 492, 826, 832, 868, 898, 933, 957, 976, 1006, 1040, 1053, 1125, 1176, 1203, 1205, 1255, 1292, 1318, 1372, 1376, 1392, 1405, 1414, 1420, 1435, 1474, 1494, 1498, 1501, 1507, 1511, 1517, 1658, 2969, 3008, 3021, 3024, 3028, 3032, 3062, 3096, 3102, 3106, 3107, 3110, 3120, 3498, 3582
Zero-point energy: 542.1 kJ/mol
Entropy at 298.15 K (vibrations below 60 cm^-1 counted as 60): 385.0 J/(mol K)
Rotational constants (GHz): 4.311, 1.420, 1.313

22
CC(C)C[C@H](C)N
C -0.4774 -0.9198 2.4719
H -1.6068 1.4446 0.4425
H -0.2553 -1.4699 -2.5540
H -0.8525 0.6426 -1.4134
H 0.4267 0.7793 1.5590
H -0.7497 -0.4079 3.3960
C 0.1269 0.1957 -1.2173
C 0.0180 -0.6698 0.0368
H 1.2412 1.8887 -1.9800
H 2.1325 0.9002 -0.8230
H -1.9507 1.1560 2.0017
H 0.8814 2.0071 -0.2600
H 0.9810 -1.1659 0.1995
N -1.6645 0.7124 1.1382
H -0.7244 -1.4538 -0.1373
H -1.2445 -1.6631 2.2558
C -0.3661 0.0594 1.3171
C 1.1498 1.3147 -1.0578
H 1.4552 -1.1486 -2.2664
H 0.5283 -0.0923 -3.3324
C 0.4808 -0.6784 -2.4144
H 0.4702 -1.4312 2.6377

**CC(C)C[C@H](N)C(C)C, C8H19N**

Harmonic vibrations (cm^-1): 62, 81, 120, 157, 224, 231, 238, 252, 265, 290, 296, 317, 344, 387, 424, 471, 537, 582, 744, 839, 857, 900, 922, 930, 946, 972, 977, 983, 1032, 1062, 1085, 1131, 1151, 1192, 1203, 1213, 1232, 1279, 1328, 1349, 1357, 1369, 1382, 1392, 1406, 1407, 1419, 1422, 1432, 1484, 1494, 1496, 1501, 1505, 1511, 1516, 1517, 1519, 1656, 3012, 3019, 3024, 3025, 3025, 3028, 3031, 3034, 3063, 3096, 3097, 3100, 3102, 3105, 3106, 3110, 3113, 3497, 3587
Zero-point energy: 691.2 kJ/mol
Entropy at 298.15 K (vibrations below 60 cm^-1 counted as 60): 436.7 J/(mol K)
Rotational constants (GHz): 2.318, 0.891, 0.868

28
CC(C)C[C@H](N)C(C)C
C 1.8516 1.9683 -1.5498
H -1.7696 -2.4555 1.6117
H -1.2902 2.0028 -0.0911
H 1.1856 -1.6995 1.7630
C 0.6217 1.3377 -0.9072
H -1.4198 -0.3974 -0.6079
H -0.6151 3.0677 -1.3204
C -2.1312 -1.7013 0.9107
H -2.8417 -2.1933 0.2464
H 0.0780 3.0434 0.3019
N 0.5653 -0.9865 2.1265
C -0.2336 -2.1702 -0.6540
H 0.5372 -1.7533 -1.3013
C -0.9821 -1.0896 0.1174
H 2.5594 1.2079 -1.8809
H -0.9230 -2.7365 -1.2802
C 1.0498 0.4634 0.2693
H 0.1365 0.7085 -1.6593
C -0.0641 -0.2518 1.0288
H -0.1267 -1.4584 2.6927
C -0.3622 2.4209 -0.4800
H 1.5776 2.5760 -2.4125
H 1.7670 -0.2839 -0.0861
H 0.2418 -2.8786 0.0272
H -0.6972 0.5056 1.4999
H -2.6701 -0.9412 1.4783
H 2.3644 2.6136 -0.8340
H 1.5907 1.0813 0.9910

**CC(C)C[C@H](N)CC(=O)O, C7H15NO2**

Harmonic vibrations (cm^-1): 57, 63, 82, 161, 179, 233, 256, 262, 292, 335, 356, 395, 414, 465, 477, 543, 584, 733, 832, 844, 874, 898, 934, 942, 950, 976, 981, 997, 1054, 1077, 1125, 1153, 1206, 1208, 1238, 1274, 1299, 1323, 1347, 1376, 1387, 1408, 1410, 1424, 1428, 1477, 1489, 1491, 1497, 1504, 1512, 1519, 1651, 1829, 3002, 3022, 3026, 3027, 3038, 3045, 3063, 3098, 3103, 3112, 3116, 3135, 3347, 3499, 3585
Zero-point energy: 586.4 kJ/mol
Entropy at 298.15 K (vibrations below 60 cm^-1 counted as 60): 435.5 J/(mol K)
Rotational constants (GHz): 1.721, 0.880, 0.742

25
CC(C)C[C@H](N)CC(=O)O
C 2.1698 1.1186 -0.5592
H -1.3750 1.8060 1.9425
H -2.9840 0.5066 -1.1401
C 0.7378 -0.9887 -0.3081
H -1.6674 -0.5249 -1.6818
C -2.0297 1.2418 1.2788
H 0.4714 0.2766 1.3960
H 2.2248 -2.4140 -0.1901
C -1.2430 0.6047 0.1402
H 1.4048 -2.2211 1.2039
O 2.9576 0.7312 0.4523
H 0.1310 -1.6685 -0.9119
O 2.0900 2.2709 -0.8914
H 2.7928 -0.2260 0.6151
H -0.6417 -1.0803 1.3239
H -0.7555 1.4080 -0.4190
C -0.1594 -0.3048 0.7175
H -2.6364 -0.9949 -0.2839
C -2.1809 -0.1457 -0.7985
C 1.4123 0.0019 -1.2593
H 2.1256 -0.5378 -1.8880
H -2.5343 0.4762 1.8718
N 1.7943 -1.7245 0.4132
H -2.7891 1.9219 0.8945
H 0.6842 0.4670 -1.9183